Calculated bond lengths and angles (gas phase, atoms numbered as in the SMILES, hydrogens last)

**C#CCC([SiH3])=C=O**

bond    length (Å)
C1#C2   1.205
C2-C3   1.463
C3-C4   1.524
C4-Si5  1.849
C4=C6   1.312
C6=O7   1.162

angle      value (degrees)
C1-C2-C3   178.3
C2-C3-C4   112.1
C3-C4-Si5  123.2
C3-C4-C6   120.0
Si5-C4-C6  116.7
C4-C6-O7   178.6

**C#CCCC(=C=O)C(=O)OC**

bond     length (Å)
C1#C2    1.206
C2-C3    1.461
C3-C4    1.534
C4-C5    1.506
C5=C6    1.326
C6=O7    1.154
C5-C8    1.459
C8=O9    1.208
C8-O10   1.346
O10-C11  1.431

angle       value (degrees)
C1-C2-C3    177.0
C2-C3-C4    111.5
C3-C4-C5    112.4
C4-C5-C6    121.8
C4-C5-C8    119.7
C6-C5-C8    118.3
C5-C6-O7    178.6
C5-C8-O9    123.7
C5-C8-O10   112.5
O9-C8-O10   123.9
C8-O10-C11  114.5

**C=C(C)C(=C=O)CC(F)(F)F**

bond    length (Å)
C1=C2   1.339
C2-C3   1.502
C2-C4   1.468
C4=C5   1.326
C5=O6   1.160
C4-C7   1.505
C7-C8   1.511
C8-F9   1.338
C8-F10  1.340
C8-F11  1.334

angle       value (degrees)
C1-C2-C3    121.5
C1-C2-C4    122.4
C3-C2-C4    116.1
C2-C4-C5    118.9
C2-C4-C7    124.0
C5-C4-C7    117.1
C4-C5-O6    179.2
C4-C7-C8    113.7
C7-C8-F9    111.4
C7-C8-F10   110.4
C7-C8-F11   112.8
F9-C8-F10   107.3
F9-C8-F11   107.4
F10-C8-F11  107.4

**C=C(C)C(=C=O)CC(N)=O**

bond    length (Å)
C1=C2   1.340
C2-C3   1.501
C2-C4   1.468
C4=C5   1.324
C5=O6   1.162
C4-C7   1.507
C7-C8   1.525
C8-N9   1.357
C8=O10  1.214

angle      value (degrees)
C1-C2-C3   122.0
C1-C2-C4   121.0
C3-C2-C4   117.0
C2-C4-C5   119.6
C2-C4-C7   122.2
C5-C4-C7   118.1
C4-C5-O6   179.1
C4-C7-C8   115.5
C7-C8-N9   115.7
C7-C8-O10  120.9
N9-C8-O10  123.2

**C=C(C)C(=C=O)CCC(C)=O**

bond    length (Å)
C1=C2   1.342
C2-C3   1.502
C2-C4   1.464
C4=C5   1.325
C5=O6   1.160
C4-C7   1.511
C7-C8   1.522
C8-C9   1.515
C9-C10  1.505
C9=O11  1.212

angle       value (degrees)
C1-C2-C3    121.1
C1-C2-C4    122.0
C3-C2-C4    116.9
C2-C4-C5    118.8
C2-C4-C7    122.8
C5-C4-C7    118.3
C4-C5-O6    179.2
C4-C7-C8    112.3
C7-C8-C9    112.5
C8-C9-C10   116.4
C8-C9-O11   121.6
C10-C9-O11  122.0

**C=C(C)C(=C=O)COC(C)=O**

bond    length (Å)
C1=C2   1.340
C2-C3   1.501
C2-C4   1.467
C4=C5   1.327
C5=O6   1.157
C4-C7   1.496
C7-O8   1.442
O8-C9   1.347
C9-C10  1.498
C9=O11  1.205

angle       value (degrees)
C1-C2-C3    121.7
C1-C2-C4    121.6
C3-C2-C4    116.6
C2-C4-C5    119.8
C2-C4-C7    122.9
C5-C4-C7    117.3
C4-C5-O6    179.0
C4-C7-O8    112.5
C7-O8-C9    114.4
O8-C9-C10   111.1
O8-C9-O11   123.3
C10-C9-O11  125.6